Interaction energies (calculated, isolated molecules, molecules kept rigid in the shapes that they have in contact, zero with the same shapes far apart, machine-learned potential, ±0.1 kcal/mol)

C[C@@H](F)B(O)O and acetic acid (CC(=O)O), H···O:

distance (Å),energy (kcal/mol)
1.43,-4.3
1.63,-11.2
1.83,-12.7
2.03,-11.9
2.23,-10.2
2.53,-7.6
2.83,-5.4
3.33,-3.0
3.83,-1.7
4.83,-0.7
5.83,-0.3
7.83,-0.1

guanidinium (NC(N)=[NH2+]) and cyclopentadiene (C1=CCC=C1), H···C:

distance (Å),energy (kcal/mol)
1.91,-9.1
2.11,-13.8
2.31,-15.0
2.51,-14.3
2.71,-12.9
3.01,-10.5
3.31,-8.4
3.81,-5.7
4.31,-4.0
5.31,-2.2
6.31,-1.3
8.31,-0.6

O[C@@H](S)Br and ethane (CC), Br···H:

distance (Å),energy (kcal/mol)
2.81,-0.8
3.01,-1.8
3.21,-2.0
3.41,-1.9
3.61,-1.7
3.91,-1.3
4.21,-0.9
4.71,-0.5
5.21,-0.3
6.21,-0.1
7.21,-0.1
9.21,0.0

formate (O=C[O-]) and acrolein (C=CC=O), O···H:

distance (Å),energy (kcal/mol)
1.68,-10.2
1.88,-14.5
2.08,-15.4
2.28,-14.9
2.48,-13.7
2.78,-11.8
3.08,-10.0
3.58,-7.6
4.08,-5.9
5.08,-3.8
6.08,-2.6
8.08,-1.5

CNC(=O)CO and OC=O, O···H:

distance (Å),energy (kcal/mol)
1.34,-3.5
1.54,-10.3
1.74,-11.7
1.94,-11.0
2.14,-9.5
2.44,-7.3
2.74,-5.4
3.24,-3.3
3.74,-2.1
4.74,-1.0
5.74,-0.5
7.74,-0.2

N/N=C/C(N)=O and hydrogen bromide (Br), O···Br:

distance (Å),energy (kcal/mol)
2.71,-3.7
2.91,-8.7
3.11,-9.7
3.31,-9.1
3.51,-7.9
3.81,-5.9
4.11,-4.3
4.61,-2.4
5.11,-1.3
6.11,-0.5
7.11,-0.2
9.11,-0.1